A relaxed molecule: calculated positions (Å); atoms in the order of the SMILES, hydrogens last

CP(C)c1cc(CO)[nH]n1

atom x y z
C1 2.967 0.636 -0.211
P2 2.018 -0.926 -0.392
C3 2.299 -1.624 1.284
C4 0.333 -0.278 -0.162
C5 -0.805 -0.582 -0.947
C6 -1.837 0.141 -0.390
C7 -3.287 0.255 -0.719
O8 -3.749 1.598 -0.650
N9 -1.295 0.813 0.652
N10 0.018 0.586 0.808
H11 2.805 1.265 -1.085
H12 4.030 0.398 -0.156
H13 2.666 1.180 0.683
H14 1.676 -2.507 1.418
H15 3.342 -1.928 1.370
H16 2.064 -0.897 2.061
H17 -0.854 -1.238 -1.798
H18 -3.889 -0.291 0.006
H19 -3.466 -0.186 -1.700
H20 -3.276 2.106 -1.314
H21 -1.760 1.478 1.243